Relaxed molecules, calculated positions (Å). Atoms in no particular order

Positions:
H1 0.471 -1.818 2.181
H2 -0.139 2.625 3.618
H3 -0.402 2.558 -1.073
C4 -0.394 0.923 2.366
C5 0.244 1.477 1.082
C6 -1.349 -2.058 -0.437
H7 1.107 1.414 3.786
H8 -1.856 -1.764 -1.357
C9 -0.341 1.482 -1.224
H10 -0.511 1.099 4.478
Si11 0.271 -1.163 -0.225
C12 0.034 1.551 3.656
C13 0.015 0.711 -0.171
O14 -1.229 0.049 2.279
H15 1.589 -2.708 1.149
H16 -2.009 -1.832 0.400
H17 1.036 -1.314 -2.621
H18 1.958 -1.055 1.605
H19 -1.034 2.940 -3.366
H20 -1.299 1.518 -4.518
H21 2.372 -0.997 -1.520
C22 -1.030 1.871 -3.534
H23 -0.710 -0.042 -2.743
O24 0.834 2.538 1.144
C25 1.144 -1.729 1.330
H26 -1.190 -3.136 -0.472
C27 1.439 -1.549 -1.637
H28 1.679 -2.615 -1.624
C29 -0.699 1.022 -2.552

Bonds of each atom but hydrogen, with their lengths:
C4: C5 1.537, C12 1.497, O14 1.212
C5: C4 1.537, C13 1.486, O24 1.216
C6: H8 1.091, Si11 1.863, H16 1.090, H26 1.090
C9: H3 1.088, C13 1.353, C29 1.450
Si11: C6 1.863, C13 1.892, C25 1.871, C27 1.873
C12: H2 1.089, C4 1.497, H7 1.089, H10 1.085
C13: C5 1.486, C9 1.353, Si11 1.892
O14: C4 1.212
C22: H19 1.082, H20 1.079, C29 1.340
O24: C5 1.216
C25: H1 1.089, Si11 1.871, H15 1.091, H18 1.092
C27: Si11 1.873, H17 1.089, H21 1.090, H28 1.093
C29: C9 1.450, C22 1.340, H23 1.081

Double bonds: C4=O14, C5=O24, C9=C13, C22=C29

C9=C13 Z: C29 and Si11 on the same side

SMILES: C=C/C=C(/C(=O)C(C)=O)[Si](C)(C)C

Atoms in the order of the SMILES: C22, C29, C9, C13, C5, O24, C4, C12, O14, Si11, C27, C25, C6

Positions:
S1 -0.348 -1.866 0.269
C2 -0.998 -0.551 -0.813
C3 0.797 1.477 1.103
C4 -1.775 -2.943 0.162
H5 -1.303 -1.066 -1.728
O6 -0.468 2.832 -1.808
N7 2.996 1.068 1.983
O8 -3.159 -0.181 0.304
H9 -0.163 1.950 1.253
C10 -0.789 1.790 -1.307
H11 -1.519 -3.833 0.731
C12 1.778 1.605 2.079
H13 1.575 2.170 2.979
H14 -1.935 -3.202 -0.883
C15 2.348 0.184 -0.157
H16 0.571 0.314 -2.073
H17 -2.639 -2.439 0.587
N18 -2.018 1.535 -0.710
C19 -2.201 0.230 -0.300
H20 -2.729 2.242 -0.602
H21 2.615 -0.413 -1.017
C22 0.056 0.530 -1.142
C23 1.082 0.747 -0.047
O24 0.717 -2.494 -0.548
H25 4.249 -0.060 0.808
C26 3.259 0.373 0.875

Bonds of each atom but hydrogen, with their lengths:
S1: C2 1.823, C4 1.791, O24 1.482
C2: S1 1.823, H5 1.093, C19 1.523, C22 1.545
C3: H9 1.081, C12 1.390, C23 1.392
C4: S1 1.791, H11 1.087, H14 1.088, H17 1.087
O6: C10 1.200
N7: C12 1.335, C26 1.334
O8: C19 1.205
C10: O6 1.200, N18 1.390, C22 1.526
C12: C3 1.390, N7 1.335, H13 1.082
C15: H21 1.080, C23 1.390, C26 1.389
N18: C10 1.390, C19 1.380, H20 1.008
C19: C2 1.523, O8 1.205, N18 1.380
C22: C2 1.545, C10 1.526, H16 1.086, C23 1.516
C23: C3 1.392, C15 1.390, C22 1.516
O24: S1 1.482
C26: N7 1.334, C15 1.389, H25 1.083

Double bonds: S1=O24, O6=C10, O8=C19
Aromatic bonds: C3:C12, C3:C23, N7:C12, N7:C26, C15:C23, C15:C26

SMILES: C[S@@](=O)[C@H]1C(=O)NC(=O)[C@H]1c1ccncc1

Atoms in the order of the SMILES: C4, S1, O24, C2, C19, O8, N18, C10, O6, C22, C23, C15, C26, N7, C12, C3

Positions:
N1 -0.844 0.282 0.387
C2 2.698 -0.886 -0.169
O3 3.278 -1.408 0.757
H4 -2.202 2.771 -0.933
O5 -0.967 0.551 -1.848
H6 -0.237 -1.157 -1.421
H7 2.959 -1.146 -1.206
H8 1.418 0.685 -0.875
C9 -2.501 1.812 -0.518
C10 0.281 -0.653 0.351
H11 -3.366 1.463 -1.076
H12 1.293 -1.590 1.822
H13 -1.176 0.532 1.300
C14 -1.376 0.834 -0.724
H15 -0.289 -2.014 1.700
H16 -2.770 1.936 0.528
H17 1.822 0.761 0.864
N18 0.360 -1.237 1.653
O19 0.040 -1.638 -0.623
C20 1.579 0.103 0.031

Bonds of each atom but hydrogen, with their lengths:
N1: C10 1.463, H13 1.003, C14 1.350
C2: O3 1.211, H7 1.100, C20 1.507
O3: C2 1.211
O5: C14 1.229
C9: H4 1.087, H11 1.087, C14 1.505, H16 1.087
C10: N1 1.463, N18 1.429, O19 1.406, C20 1.536
C14: N1 1.350, O5 1.229, C9 1.505
N18: C10 1.429, H12 1.012, H15 1.013
O19: H6 0.972, C10 1.406
C20: C2 1.507, H8 1.089, C10 1.536, H17 1.089

Double bonds: C2=O3, O5=C14

SMILES: CC(=O)N[C@@](N)(O)CC=O

Atoms in the order of the SMILES: C9, C14, O5, N1, C10, N18, O19, C20, C2, O3

Positions:
H1 1.012 -0.129 -1.090
H2 -1.014 1.197 -0.778
H3 -3.400 -0.380 0.287
O4 -1.378 0.049 2.031
C5 1.442 -0.352 -0.120
H6 1.084 -0.532 1.956
C7 0.669 -0.319 0.979
H8 -2.915 1.447 1.515
H9 3.193 -0.454 -2.168
C10 -2.955 0.516 -0.153
C11 -0.765 0.012 0.974
H12 4.668 -0.921 -1.156
C13 2.856 -0.670 -0.097
H14 3.294 -0.900 0.868
C15 3.615 -0.684 -1.199
H16 -1.281 -0.522 -1.028
C17 -1.463 0.304 -0.337
H18 -3.422 0.683 -1.121
O19 -3.239 1.655 0.634

Bonds of each atom but hydrogen, with their lengths:
O4: C11 1.222
C5: H1 1.084, C7 1.344, C13 1.449
C7: C5 1.344, H6 1.083, C11 1.472
C10: H3 1.093, C17 1.518, H18 1.088, O19 1.413
C11: O4 1.222, C7 1.472, C17 1.514
C13: C5 1.449, H14 1.084, C15 1.338
C15: H9 1.082, H12 1.080, C13 1.338
C17: H2 1.092, C10 1.518, C11 1.514, H16 1.092
O19: H8 0.961, C10 1.413

Double bonds: O4=C11, C5=C7, C13=C15

C5=C7 E: C13 and C11 on opposite sides

SMILES: C=C/C=C/C(=O)CCO

Atoms in the order of the SMILES: C15, C13, C5, C7, C11, O4, C17, C10, O19

Positions:
H1 -2.250 -1.525 -2.007
H2 2.886 -0.180 2.418
C3 0.093 0.450 0.495
C4 -1.569 0.296 -1.146
O5 -2.085 1.288 -0.704
H6 1.240 -1.608 -0.333
H7 -0.647 0.496 1.295
H8 2.273 1.413 1.926
H9 0.327 1.478 0.214
H10 -1.280 -0.532 -3.082
C11 1.334 -0.259 0.971
C12 1.996 0.383 2.151
C13 -2.053 -0.502 -2.317
O14 -0.447 -0.245 -0.625
N15 1.817 -1.314 0.454
H16 1.317 0.409 3.004
H17 -2.954 -0.049 -2.713

Bonds of each atom but hydrogen, with their lengths:
C3: H7 1.091, H9 1.091, C11 1.506, O14 1.424
C4: O5 1.202, C13 1.497, O14 1.350
O5: C4 1.202
C11: C3 1.506, C12 1.498, N15 1.270
C12: H2 1.086, H8 1.090, C11 1.498, H16 1.091
C13: H1 1.087, C4 1.497, H10 1.088, H17 1.083
O14: C3 1.424, C4 1.350
N15: H6 1.019, C11 1.270

Double bonds: C4=O5, C11=N15

SMILES: CC(=N)COC(C)=O

Atoms in the order of the SMILES: C12, C11, N15, C3, O14, C4, C13, O5

Positions:
H1 -0.874 1.389 -1.694
C2 1.629 0.854 1.753
H3 -0.363 -1.716 0.664
C4 0.388 0.875 -0.047
O5 0.342 0.917 1.317
C6 -1.392 -1.682 0.318
H7 3.556 0.708 0.762
O8 -2.836 -0.668 -1.599
H9 -1.750 -2.680 0.077
H10 -2.044 -1.210 1.048
C11 -0.917 0.868 -0.739
C12 2.484 0.767 0.705
H13 1.992 0.705 -1.496
S14 -1.464 -0.778 -1.197
H15 -1.698 1.310 -0.123
H16 1.766 0.892 2.817
O17 -0.493 -1.330 -2.093
C18 1.672 0.778 -0.473

Bonds of each atom but hydrogen, with their lengths:
C2: O5 1.360, C12 1.355, H16 1.073
C4: O5 1.365, C11 1.477, C18 1.356
O5: C2 1.360, C4 1.365
C6: H3 1.086, H9 1.087, H10 1.087, S14 1.766
O8: S14 1.434
C11: H1 1.089, C4 1.477, S14 1.794, H15 1.088
C12: C2 1.355, H7 1.075, C18 1.431
S14: C6 1.766, O8 1.434, C11 1.794, O17 1.432
O17: S14 1.432
C18: C4 1.356, C12 1.431, H13 1.074

Double bonds: O8=S14, S14=O17
Aromatic bonds: C2:O5, C2:C12, C4:O5, C4:C18, C12:C18

SMILES: CS(=O)(=O)Cc1ccco1

Atoms in the order of the SMILES: C6, S14, O17, O8, C11, C4, C18, C12, C2, O5

Positions:
H1 0.422 1.170 -1.591
N2 -0.808 0.615 2.526
C3 0.491 -0.717 -0.425
C4 -0.101 0.555 -0.875
H5 -1.179 0.622 -0.860
N6 0.577 0.458 0.442
H7 1.443 -1.060 -0.796
C8 -0.197 0.518 1.545
Br9 -0.650 -2.162 0.032

Bonds of each atom but hydrogen, with their lengths:
N2: C8 1.160
C3: C4 1.473, N6 1.463, H7 1.078, Br9 1.897
C4: H1 1.079, C3 1.473, H5 1.080, N6 1.484
N6: C3 1.463, C4 1.484, C8 1.349
C8: N2 1.160, N6 1.349
Br9: C3 1.897

Triple bond: N2#C8

SMILES: N#CN1C[C@@H]1Br

Atoms in the order of the SMILES: N2, C8, N6, C4, C3, Br9

Positions:
C1 -2.837 -0.222 0.855
C2 -3.959 -0.876 1.345
H3 1.607 1.240 2.278
H4 -0.444 -1.054 -1.139
C5 -1.514 -1.756 2.092
H6 3.019 0.524 -3.294
C7 -0.309 0.003 0.733
H8 3.507 0.996 -0.141
H9 4.122 -0.747 -0.082
N10 -3.911 -1.926 2.169
C11 -0.245 -0.032 -0.802
C12 3.341 -0.052 -0.356
H13 0.544 -0.554 1.126
C14 2.210 -0.463 -0.929
C15 1.022 0.469 -2.907
H16 0.852 -0.545 -3.276
H17 -2.664 -3.196 3.194
H18 0.151 1.057 -3.202
H19 -2.960 0.621 0.188
C20 -1.569 -0.665 1.230
H21 -1.038 2.075 0.976
H22 0.794 2.900 2.340
N23 2.185 1.013 -3.590
H24 -1.044 0.593 -1.211
H25 -0.562 -2.145 2.426
H26 2.072 -1.523 -1.128
C27 -2.696 -2.345 2.526
H28 1.303 1.448 -1.017
C29 0.780 1.877 1.994
C30 1.095 0.433 -1.371
H31 2.316 1.983 -3.331
H32 -4.949 -0.540 1.062
C33 -0.221 1.412 1.247

Bonds of each atom but hydrogen, with their lengths:
C1: C2 1.388, H19 1.082, C20 1.395
C2: C1 1.388, N10 1.336, H32 1.083
C5: C20 1.392, H25 1.081, C27 1.390
C7: C11 1.537, H13 1.092, C20 1.510, C33 1.502
N10: C2 1.336, C27 1.334
C11: H4 1.094, C7 1.537, H24 1.094, C30 1.528
C12: H8 1.083, H9 1.081, C14 1.333
C14: C12 1.333, H26 1.087, C30 1.497
C15: H16 1.092, H18 1.092, N23 1.454, C30 1.538
C20: C1 1.395, C5 1.392, C7 1.510
N23: H6 1.011, C15 1.454, H31 1.012
C27: C5 1.390, N10 1.334, H17 1.082
C29: H3 1.082, H22 1.080, C33 1.333
C30: C11 1.528, C14 1.497, C15 1.538, H28 1.095
C33: C7 1.502, H21 1.087, C29 1.333

Double bonds: C12=C14, C29=C33
Aromatic bonds: C1:C2, C1:C20, C2:N10, C5:C20, C5:C27, N10:C27

C30 [C@@H]: H28, C15, C11 clockwise seen from C14
C7 [C@@H]: H13, C33, C20 clockwise seen from C11

SMILES: C=C[C@@H](CN)C[C@@H](C=C)c1ccncc1

Atoms in the order of the SMILES: C12, C14, C30, C15, N23, C11, C7, C33, C29, C20, C1, C2, N10, C27, C5